Conformers (calculated, isolated molecules, atoms numbered as in the SMILES, hydrogens last, machine-learned potential, ±0.004 eV)

C=C[C@@H](OC/C=C/N(C)C)c1cccs1:

conformer	shape	energy above the lowest (eV)
1	C1-C2-C3-O4 2°; C2-C3-O4-C5 -152°; C3-O4-C5-C6 -69°; O4-C5-C6-C7 114°; C6-C7-N8-C9 10°	0.000
2	C1-C2-C3-O4 -8°; C2-C3-O4-C5 -88°; C3-O4-C5-C6 -74°; O4-C5-C6-C7 117°; C6-C7-N8-C9 9°	0.012
3	C1-C2-C3-O4 126°; C2-C3-O4-C5 -169°; C3-O4-C5-C6 -178°; O4-C5-C6-C7 115°; C6-C7-N8-C9 147°	0.014
4	C1-C2-C3-O4 126°; C2-C3-O4-C5 -169°; C3-O4-C5-C6 -174°; O4-C5-C6-C7 -109°; C6-C7-N8-C9 8°	0.027
5	C1-C2-C3-O4 -136°; C2-C3-O4-C5 -167°; C3-O4-C5-C6 178°; O4-C5-C6-C7 -6°; C6-C7-N8-C9 -145°	0.045

C=C[C@@H](OC/C=C\N(C)C)c1cccs1:

conformer	shape	energy above the lowest (eV)
1	C1-C2-C3-O4 -1°; C2-C3-O4-C5 -179°; C3-O4-C5-C6 57°; O4-C5-C6-C7 -123°; C6-C7-N8-C9 -1°	0.000
2	C1-C2-C3-O4 125°; C2-C3-O4-C5 -178°; C3-O4-C5-C6 57°; O4-C5-C6-C7 -121°; C6-C7-N8-C9 -154°	0.019
3	C1-C2-C3-O4 -1°; C2-C3-O4-C5 -166°; C3-O4-C5-C6 178°; O4-C5-C6-C7 98°; C6-C7-N8-C9 -29°	0.036
4	C1-C2-C3-O4 -142°; C2-C3-O4-C5 -168°; C3-O4-C5-C6 165°; O4-C5-C6-C7 97°; C6-C7-N8-C9 176°	0.070
5	C1-C2-C3-O4 -5°; C2-C3-O4-C5 -93°; C3-O4-C5-C6 -63°; O4-C5-C6-C7 -49°; C6-C7-N8-C9 153°	0.078